Distorted molecules: calculated positions (Å), relaxed positions (Å), forces (eV/Å, ±0.009) and work on the way back, half of force times distance (eV); atoms in the order of the SMILES, hydrogens last

CS(=O)(=O)C1CCCCC1

{"atoms": ["C", "S", "O", "O", "C", "C", "C", "C", "C", "C", "H", "H", "H", "H", "H", "H", "H", "H", "H", "H", "H", "H", "H", "H"],
 "positions": [[-0.451, 2.938, -1.036], [0.736, 1.768, -0.995], [1.676, 2.044, 0.178], [1.342, 1.712, -2.308], [0.053, 0.226, -0.471], [1.088, -0.848, -0.479], [0.458, -2.227, -0.228], [-0.162, -2.102, 1.136], [-1.167, -1.125, 1.33], [-0.524, 0.379, 0.961], [-0.895, 3.096, 0.147], [-1.281, 2.724, -1.554], [0.086, 3.805, -1.314], [-0.676, 0.069, -1.207], [1.899, -0.619, 0.12], [1.639, -0.898, -1.419], [1.281, -2.892, -0.11], [-0.245, -2.354, -0.942], [-0.504, -3.27, 1.292], [0.538, -2.017, 1.874], [-1.877, -1.227, 0.48], [-1.595, -0.943, 2.263], [-1.354, 1.093, 0.937], [0.209, 0.559, 1.675]],
 "relaxed_positions": [[-0.472, 2.981, -0.935], [0.838, 1.794, -0.925], [1.749, 2.155, 0.125], [1.316, 1.674, -2.273], [0.052, 0.25, -0.487], [1.111, -0.85, -0.569], [0.5, -2.199, -0.205], [-0.145, -2.16, 1.174], [-1.193, -1.056, 1.25], [-0.594, 0.303, 0.894], [-0.849, 3.128, 0.072], [-1.254, 2.651, -1.615], [-0.019, 3.898, -1.305], [-0.704, 0.09, -1.262], [1.916, -0.608, 0.131], [1.543, -0.872, -1.569], [1.272, -2.969, -0.245], [-0.255, -2.468, -0.951], [-0.597, -3.123, 1.41], [0.626, -1.974, 1.927], [-2.008, -1.284, 0.558], [-1.63, -1.01, 2.249], [-1.369, 1.07, 0.929], [0.172, 0.577, 1.622]],
 "forces": [[-0.777, 1.888, 6.209], [6.073, -1.261, 3.302], [-2.325, 0.119, -3.063], [-0.738, -0.184, 0.315], [0.278, 1.128, 1.42], [0.084, -0.943, -2.813], [2.491, 3.579, 3.214], [-0.689, -6.526, -0.252], [-1.058, 4.449, -3.671], [-2.411, -2.816, -1.91], [1.535, -0.312, -3.257], [-2.656, -0.788, -2.501], [0.163, 1.07, -0.411], [-1.548, -0.78, -0.865], [1.171, 0.404, 2.159], [-0.471, 0.205, -0.654], [0.172, -1.064, -0.69], [-1.981, -1.273, -2.38], [-0.035, 2.677, 0.197], [2.397, 0.294, 1.725], [-0.459, -0.053, 1.036], [-0.863, -0.559, 1.452], [0.313, -0.087, 0.459], [1.336, 0.83, 0.978]],
 "work": [[0.362], [0.409], [0.003], [0.019], [0.002], [0.128], [0.139], [0.179], [0.314], [0.255], [0.152], [0.069], [0.039], [0.037], [0.024], [0.074], [0.087], [0.093], [0.21], [0.158], [0.072], [0.024], [-0.003], [-0.043]]}

Sum of the work: 2.804 eV. Energy above the relaxed shape: 2.932 eV

CC#CCC(=O)OOC(C)=O

{"atoms": ["C", "C", "C", "C", "C", "O", "O", "O", "C", "C", "O", "H", "H", "H", "H", "H", "H", "H", "H"],
 "positions": [[-2.232, 3.941, -0.895], [-1.375, 3.004, -0.186], [-0.652, 2.166, 0.338], [0.236, 1.184, 1.023], [0.499, 0.025, 0.191], [-0.129, -0.39, -0.761], [1.643, -0.574, 0.685], [1.911, -1.851, -0.029], [1.011, -2.789, 0.425], [1.284, -4.027, -0.406], [0.209, -2.665, 1.249], [-2.013, 4.969, -0.531], [-3.297, 3.725, -0.642], [-2.1, 3.886, -1.964], [-0.284, 0.84, 1.941], [1.147, 1.659, 1.307], [2.377, -4.076, -0.663], [0.729, -3.959, -1.284], [0.992, -4.927, 0.156]],
 "relaxed_positions": [[-2.231, 3.931, -0.867], [-1.363, 2.973, -0.191], [-0.649, 2.176, 0.361], [0.214, 1.21, 1.025], [0.5, -0.001, 0.164], [-0.111, -0.412, -0.767], [1.622, -0.603, 0.691], [1.896, -1.82, -0.004], [1.031, -2.81, 0.415], [1.305, -4.036, -0.399], [0.208, -2.66, 1.261], [-2.022, 4.945, -0.53], [-3.278, 3.712, -0.661], [-2.079, 3.889, -1.943], [-0.257, 0.828, 1.933], [1.157, 1.661, 1.327], [2.35, -4.098, -0.686], [0.7, -3.977, -1.303], [1.008, -4.907, 0.173]],
 "forces": [[-0.793, 0.626, 1.082], [1.328, -1.633, 0.636], [-0.598, 0.859, -0.373], [-2.127, 1.744, 0.593], [-0.2, -2.288, -2.42], [0.916, 0.598, 1.507], [0.091, -0.745, -0.534], [-0.531, 1.45, 0.826], [2.128, -1.542, -2.58], [1.996, -0.358, 1.562], [-1.995, 0.816, 2.23], [-0.184, -0.57, -0.429], [0.735, 0.189, -0.309], [0.071, 0.001, -0.218], [0.43, 0.054, -0.384], [0.706, 0.261, 0.339], [-1.135, -0.028, 0.191], [-0.934, 0.09, -1.528], [0.093, 0.479, -0.192]],
 "work": [[0.012], [0.032], [-0.001], [0.047], [0.062], [-0.003], [0.008], [0.037], [0.05], [0.028], [0.016], [0.007], [0.009], [-0.002], [0.007], [0.007], [0.013], [0.027], [0.004]]}

Sum of the work: 0.362 eV. Energy above the relaxed shape: 0.361 eV

CO[C@@H]1CN1c1ccc(C(F)(F)F)cc1

{"atoms": ["C", "O", "C", "C", "N", "C", "C", "C", "C", "C", "F", "F", "F", "C", "C", "H", "H", "H", "H", "H", "H", "H", "H", "H", "H"],
 "positions": [[-1.246, -1.537, 3.299], [-1.303, -2.576, 2.391], [-1.202, -2.026, 1.058], [-0.531, -2.711, -0.033], [0.158, -1.59, 0.614], [0.305, -0.37, -0.161], [0.838, -0.561, -1.459], [1.192, 0.766, -1.989], [0.679, 1.803, -1.542], [0.933, 3.243, -2.279], [0.252, 4.088, -1.932], [2.271, 3.761, -1.935], [1.035, 2.998, -3.564], [0.151, 2.053, -0.242], [0.028, 0.746, 0.388], [-1.916, -0.801, 3.266], [-1.19, -2.042, 4.349], [-0.079, -1.1, 3.367], [-1.897, -1.282, 0.832], [-0.038, -3.575, 0.12], [-1.017, -2.581, -1.012], [1.193, -1.511, -1.974], [1.509, 0.648, -3.079], [0.034, 2.927, 0.124], [-0.315, 0.879, 1.477]],
 "relaxed_positions": [[-1.129, -1.554, 3.335], [-1.263, -2.526, 2.311], [-1.172, -1.958, 1.065], [-0.548, -2.733, -0.019], [0.152, -1.6, 0.597], [0.323, -0.417, -0.141], [0.868, -0.453, -1.424], [1.107, 0.725, -2.116], [0.795, 1.948, -1.534], [1.094, 3.225, -2.256], [0.197, 4.179, -1.977], [2.295, 3.721, -1.919], [1.104, 3.062, -3.583], [0.25, 1.992, -0.254], [0.015, 0.815, 0.44], [-1.911, -0.794, 3.257], [-1.228, -2.074, 4.282], [-0.15, -1.074, 3.279], [-1.97, -1.26, 0.818], [-0.132, -3.702, 0.213], [-0.931, -2.597, -1.023], [1.11, -1.407, -1.872], [1.528, 0.693, -3.11], [0.004, 2.943, 0.194], [-0.404, 0.845, 1.436]],
 "forces": [[7.098, -2.985, 4.037], [-0.31, 0.653, -2.852], [2.086, -0.521, 2.119], [-1.496, 2.195, -0.962], [-0.791, 0.127, -0.026], [1.151, -8.52, -2.56], [1.443, 2.914, 0.351], [1.675, -10.891, -6.182], [-2.131, 12.444, 3.418], [10.271, -11.017, -0.894], [-8.728, 9.281, 2.761], [-1.219, -1.223, -0.379], [-0.586, 0.749, -1.479], [1.701, -10.44, -3.664], [-2.334, 9.568, 5.045], [-2.82, 2.74, -0.529], [-0.879, 0.854, -1.718], [-2.921, -0.5, -0.774], [-1.561, 0.79, -0.258], [1.169, -2.937, 0.488], [0.513, 0.044, 0.292], [-0.786, 1.397, 1.134], [0.133, 0.885, 1.619], [-1.161, 5.494, 2.634], [0.483, -1.1, -1.624]],
 "work": [[0.513], [0.124], [0.021], [-0.018], [0.002], [0.185], [0.185], [0.545], [0.792], [0.916], [0.6], [0.007], [0.018], [0.425], [0.476], [0.005], [0.061], [0.131], [0.067], [0.154], [0.02], [0.163], [-0.004], [0.154], [0.03]]}

Sum of the work: 5.573 eV. Energy above the relaxed shape: 5.386 eV